# Calculated bond lengths and angles (isolated molecules, atoms numbered as in the SMILES, hydrogens last)

## C[C@@H]1C[C@@H](C(C)(C)C)[C@@H](S(C)(=O)=O)[C@@H]1Cl

bond: length (Å)
C1-C2: 1.517
C2-C3: 1.542
C3-C4: 1.540
C4-C5: 1.543
C5-C6: 1.529
C5-C7: 1.533
C5-C8: 1.529
C4-C9: 1.553
C9-S10: 1.797
S10-C11: 1.773
S10=O12: 1.435
S10=O13: 1.436
C9-C14: 1.536
C14-Cl15: 1.801
C14-C2: 1.532

angle: value (degrees)
C1-C2-C3: 114.8
C1-C2-C14: 115.6
C3-C2-C14: 105.2
C2-C3-C4: 106.7
C3-C4-C5: 116.9
C3-C4-C9: 104.7
C5-C4-C9: 122.6
C4-C5-C6: 115.2
C4-C5-C7: 106.2
C4-C5-C8: 109.4
C6-C5-C7: 107.8
C6-C5-C8: 109.7
C7-C5-C8: 108.4
C4-C9-S10: 117.1

## C[C@@H]1C[C@@H](C(C)(C)C)[C@H](S(C)(=O)=O)[C@H]1Cl

bond: length (Å)
C1-C2: 1.516
C2-C3: 1.527
C3-C4: 1.543
C4-C5: 1.549
C5-C6: 1.528
C5-C7: 1.530
C5-C8: 1.529
C4-C9: 1.557
C9-S10: 1.789
S10-C11: 1.765
S10=O12: 1.437
S10=O13: 1.434
C9-C14: 1.533
C14-Cl15: 1.790
C14-C2: 1.521

angle: value (degrees)
C1-C2-C3: 114.9
C1-C2-C14: 113.4
C3-C2-C14: 101.4
C2-C3-C4: 106.4
C3-C4-C5: 115.1
C3-C4-C9: 103.5
C5-C4-C9: 114.0
C4-C5-C6: 112.6
C4-C5-C7: 108.2
C4-C5-C8: 110.3
C6-C5-C7: 109.0
C6-C5-C8: 109.1
C7-C5-C8: 107.5
C4-C9-S10: 108.9